Calculated effects of one substituent (gas phase, 298.15 K, ±0.5 kcal/mol)

Bond dissociation enthalpy:

substituent: molecule; product; bond dissociation enthalpy (kcal/mol)
bromo: COCC(=O)CBr; COCC(=O)[CH]Br + [H]; 90.9
vinyl: C=CCC(=O)COC; C=C[CH]C(=O)COC + [H]; 80.2
hydroxy: COCC(=O)CO; COCC(=O)[CH]O + [H]; 80.1
phenyl: COCC(=O)Cc1ccccc1; COCC(=O)[CH]c1ccccc1 + [H]; 83.7
oxiranyl: COCC(=O)CC1CO1; COCC(=O)[CH]C1CO1 + [H]; 89.9
methylthio: COCC(=O)CSC; COCC(=O)[CH]SC + [H]; 83.6
carboxy: COCC(=O)CC(=O)O; COCC(=O)[CH]C(=O)O + [H]; 92.0
formyl: COCC(=O)CC=O; COCC(=O)[CH]C=O + [H]; 92.1
H: COCC(C)=O; [CH2]C(=O)COC + [H]; 95.6
methoxy: COCC(=O)COC; CO[CH]C(=O)COC + [H]; 84.0
dimethylamino: COCC(=O)CN(C)C; COCC(=O)[CH]N(C)C + [H]; 75.8
ethynyl: C#CCC(=O)COC; C#C[CH]C(=O)COC + [H]; 84.5
mercapto: COCC(=O)CS; COCC(=O)[CH]S + [H]; 80.6
benzyl: COCC(=O)CCc1ccccc1; COCC(=O)[CH]Cc1ccccc1 + [H]; 91.9
aminomethyl: COCC(=O)CCN; COCC(=O)[CH]CN + [H]; 93.7
cyclopropyl: COCC(=O)CC1CC1; COCC(=O)[CH]C1CC1 + [H]; 86.7
ethyl: CCCC(=O)COC; CC[CH]C(=O)COC + [H]; 91.1
cyano: COCC(=O)CC#N; COCC(=O)[CH]C#N + [H]; 90.0
isopropyl: COCC(=O)CC(C)C; COCC(=O)[CH]C(C)C + [H]; 91.3
tert-butyl: COCC(=O)CC(C)(C)C; COCC(=O)[CH]C(C)(C)C + [H]; 91.6
hydroxymethyl: COCC(=O)CCO; COCC(=O)[CH]CO + [H]; 93.1
acetamido: COCC(=O)CNC(C)=O; COCC(=O)[CH]NC(C)=O + [H]; 80.5
nitro: COCC(=O)C[N+](=O)[O-]; COCC(=O)[CH][N+](=O)[O-] + [H]; 96.7
trifluoromethyl: COCC(=O)CC(F)(F)F; COCC(=O)[CH]C(F)(F)F + [H]; 97.5
acetyl: COCC(=O)CC(C)=O; COCC(=O)[CH]C(C)=O + [H]; 92.4
methoxycarbonyl: COCC(=O)CC(=O)OC; COCC(=O)[CH]C(=O)OC + [H]; 94.7
chloro: COCC(=O)CCl; COCC(=O)[CH]Cl + [H]; 89.0
fluoro: COCC(=O)CF; COCC(=O)[CH]F + [H]; 91.3
carbamoyl: COCC(=O)CC(N)=O; COCC(=O)[CH]C(N)=O + [H]; 90.3
amino: COCC(=O)CN; COCC(=O)[CH]N + [H]; 75.2
methylsulfonyl: COCC(=O)CS(C)(=O)=O; COCC(=O)[CH]S(C)(=O)=O + [H]; 100.5
acetoxy: COCC(=O)COC(C)=O; COCC(=O)[CH]OC(C)=O + [H]; 90.3
methyl: CCC(=O)COC; C[CH]C(=O)COC + [H]; 90.6

isopropenyl: C=C(C)COC(=N)CC(C)C; C=C(C)C[O] + CC(C)C[C]=N; 98.3
4-methylphenyl: Cc1ccc(COC(=N)CC(C)C)cc1; Cc1ccc(C[O])cc1 + CC(C)C[C]=N; 98.8
methyl: CCOC(=N)CC(C)C; CC[O] + CC(C)C[C]=N; 98.3
H: COC(=N)CC(C)C; C[O] + CC(C)C[C]=N; 98.2
vinyl: C=CCOC(=N)CC(C)C; C=CC[O] + CC(C)C[C]=N; 98.4
4-nitrophenyl: CC(C)CC(=N)OCc1ccc([N+](=O)[O-])cc1; CC(C)C[C]=N + [O]Cc1ccc([N+](=O)[O-])cc1; 98.0
propargyl: C#CCCOC(=N)CC(C)C; C#CCC[O] + CC(C)C[C]=N; 97.9

Hydrolysis of the C(=O)-N bond with O:

substituent: molecule; product; reaction enthalpy (kcal/mol)
chloro: CCCNC(=O)C(N)Cl; CCCN + NC(Cl)C(=O)O; 9.8
phenyl: CCCNC(=O)C(N)c1ccccc1; CCCN + NC(C(=O)O)c1ccccc1; 9.5
methyl: CCCNC(=O)C(C)N; CC(N)C(=O)O + CCCN; 8.9
cyano: CCCNC(=O)C(N)C#N; CCCN + N#CC(N)C(=O)O; 10.5
isopropyl: CCCNC(=O)C(N)C(C)C; CC(C)C(N)C(=O)O + CCCN; 8.9
bromo: CCCNC(=O)C(N)Br; CCCN + NC(Br)C(=O)O; 9.2
2-oxopropyl: CCCNC(=O)C(N)CC(C)=O; CC(=O)CC(N)C(=O)O + CCCN; 9.8
acetyl: CCCNC(=O)C(N)C(C)=O; CC(=O)C(N)C(=O)O + CCCN; 9.4
ethynyl: C#CC(N)C(=O)NCCC; C#CC(N)C(=O)O + CCCN; 10.0
dimethylamino: CCCNC(=O)C(N)N(C)C; CCCN + CN(C)C(N)C(=O)O; 11.7
hydroxymethyl: CCCNC(=O)C(N)CO; CCCN + NC(CO)C(=O)O; 9.6
mercapto: CCCNC(=O)C(N)S; CCCN + NC(S)C(=O)O; 9.3
cyclopropyl: CCCNC(=O)C(N)C1CC1; CCCN + NC(C(=O)O)C1CC1; 9.4
tert-butyl: CCCNC(=O)C(N)C(C)(C)C; CC(C)(C)C(N)C(=O)O + CCCN; 8.5
hydroxy: CCCNC(=O)C(N)O; CCCN + NC(O)C(=O)O; 11.2
aminomethyl: CCCNC(=O)C(N)CN; CCCN + NCC(N)C(=O)O; 9.0
fluoro: CCCNC(=O)C(N)F; CCCN + NC(F)C(=O)O; 9.1
H: CCCNC(=O)CN; CCCN + NCC(=O)O; 8.0
trifluoromethyl: CCCNC(=O)C(N)C(F)(F)F; CCCN + NC(C(=O)O)C(F)(F)F; 9.6
formyl: CCCNC(=O)C(N)C=O; CCCN + NC(C=O)C(=O)O; 10.1
benzyl: CCCNC(=O)C(N)Cc1ccccc1; CCCN + NC(Cc1ccccc1)C(=O)O; 10.1
methoxycarbonyl: CCCNC(=O)C(N)C(=O)OC; CCCN + COC(=O)C(N)C(=O)O; 9.0
cyclobutyl: CCCNC(=O)C(N)C1CCC1; CCCN + NC(C(=O)O)C1CCC1; 8.4
acetoxy: CCCNC(=O)C(N)OC(C)=O; CC(=O)OC(N)C(=O)O + CCCN; 10.6
methylsulfonyl: CCCNC(=O)C(N)S(C)(=O)=O; CCCN + CS(=O)(=O)C(N)C(=O)O; 12.4
vinyl: C=CC(N)C(=O)NCCC; C=CC(N)C(=O)O + CCCN; 9.3
methylthio: CCCNC(=O)C(N)SC; CCCN + CSC(N)C(=O)O; 9.5
carboxy: CCCNC(=O)C(N)C(=O)O; CCCN + NC(C(=O)O)C(=O)O; 11.9
methoxy: CCCNC(=O)C(N)OC; CCCN + COC(N)C(=O)O; 10.5
nitro: CCCNC(=O)C(N)[N+](=O)[O-]; CCCN + NC(C(=O)O)[N+](=O)[O-]; 11.1
amino: CCCNC(=O)C(N)N; CCCN + NC(N)C(=O)O; 9.7
ethyl: CCCNC(=O)C(N)CC; CCC(N)C(=O)O + CCCN; 8.9